Conformers, calculated (gas phase, atoms numbered as in the SMILES, hydrogens last, from a machine-learned potential, ±0.1 kcal/mol)

**C1CN[C@H]2CSCN[C@@H]2C1**

| conformer | shape | relative energy (kcal/mol) |
| --- | --- | --- |
| 1 | C5 on C4 equatorial; N8 on C9 equatorial; N3 on C4 equatorial; C10 on C9 equatorial | 0.00 |
| 2 | differs in other angles | 3.67 |
| 3 | differs in other angles | 6.60 |

**c1cc(Nc2ccncn2)c2[nH]cnc2c1**

| conformer | shape | relative energy (kcal/mol) |
| --- | --- | --- |
| 1 | C2-C3-N4-C5 175°; C3-N4-C5-C6 -178°; hydrogen bond N12-H···N10 1.91 Å | 0.00 |
| 2 | C2-C3-N4-C5 -125°; C3-N4-C5-C6 2° | 0.82 |
| 3 | C2-C3-N4-C5 -50°; C3-N4-C5-C6 -21° | 1.94 |

**CN(C)COC(=O)OC[C@H]1CO1**

| conformer | shape | relative energy (kcal/mol) |
| --- | --- | --- |
| 1 | C1-N2-C4-O5 65°; N2-C4-O5-C6 177°; C4-O5-C6-O7 0°; O5-C6-O8-C9 180°; C6-O8-C9-C10 -179° | 0.00 |
| 2 | C1-N2-C4-O5 -65°; N2-C4-O5-C6 177°; C4-O5-C6-O7 1°; O5-C6-O8-C9 169°; C6-O8-C9-C10 -94° | 0.14 |
| 3 | C1-N2-C4-O5 65°; N2-C4-O5-C6 177°; C4-O5-C6-O7 1°; O5-C6-O8-C9 180°; C6-O8-C9-C10 178° | 0.32 |
| 4 | C1-N2-C4-O5 64°; N2-C4-O5-C6 -179°; C4-O5-C6-O7 177°; O5-C6-O8-C9 179°; C6-O8-C9-C10 -80° | 2.03 |
| 5 | C1-N2-C4-O5 -65°; N2-C4-O5-C6 179°; C4-O5-C6-O7 179°; O5-C6-O8-C9 179°; C6-O8-C9-C10 78° | 2.73 |

**CS(=O)(=O)COC(=O)OCC1CC1**

| conformer | shape | relative energy (kcal/mol) |
| --- | --- | --- |
| 1 | C1-S2-C5-O6 64°; S2-C5-O6-C7 -97°; C5-O6-C7-O8 0°; O6-C7-O9-C10 -175°; C7-O9-C10-C11 91° | 0.00 |
| 2 | C1-S2-C5-O6 -61°; S2-C5-O6-C7 -98°; C5-O6-C7-O8 -9°; O6-C7-O9-C10 177°; C7-O9-C10-C11 -91° | 0.17 |
| 3 | C1-S2-C5-O6 -62°; S2-C5-O6-C7 -97°; C5-O6-C7-O8 -10°; O6-C7-O9-C10 179°; C7-O9-C10-C11 -77° | 0.25 |
| 4 | C1-S2-C5-O6 73°; S2-C5-O6-C7 -94°; C5-O6-C7-O8 3°; O6-C7-O9-C10 178°; C7-O9-C10-C11 -92° | 0.45 |
| 5 | C1-S2-C5-O6 -108°; S2-C5-O6-C7 74°; C5-O6-C7-O8 4°; O6-C7-O9-C10 176°; C7-O9-C10-C11 -78° | 0.46 |

**C#CC[C@H](C=O)C(N)=O**

| conformer | shape | relative energy (kcal/mol) |
| --- | --- | --- |
| 1 | C2-C3-C4-C5 -61°; C3-C4-C5-O6 178°; C3-C4-C7-N8 179°; C4-C7-N8-H15 -18°; hydrogen bond N8-H···O6 2.12 Å | 0.00 |
| 2 | C2-C3-C4-C5 57°; C3-C4-C5-O6 -158°; C3-C4-C7-N8 158°; C4-C7-N8-H15 -177°; hydrogen bond N8-H···O6 1.96 Å | 0.85 |
| 3 | C2-C3-C4-C5 -170°; C3-C4-C5-O6 9°; C3-C4-C7-N8 -6°; C4-C7-N8-H15 -173° | 1.04 |

**CCc1nc(NC(C)=O)cs1**

| conformer | shape | relative energy (kcal/mol) |
| --- | --- | --- |
| 1 | C1-C2-C3-N4 -83°; N4-C5-N6-C7 -180°; C5-N6-C7-C8 -179° | 0.00 |
| 2 | C1-C2-C3-N4 67°; N4-C5-N6-C7 178°; C5-N6-C7-C8 1° | 4.22 |
| 3 | C1-C2-C3-N4 -110°; N4-C5-N6-C7 -174°; C5-N6-C7-C8 -1° | 4.49 |
| 4 | C1-C2-C3-N4 60°; N4-C5-N6-C7 1°; C5-N6-C7-C8 0° | 5.11 |
| 5 | C1-C2-C3-N4 175°; N4-C5-N6-C7 2°; C5-N6-C7-C8 -2° | 5.42 |